**Geometry (calculated, gas phase, Å, at the energy minimum)**

14
C6H5BrO2
C 0.3515 -0.4015 -0.1467
C -0.8550 0.1334 -0.4504
C -1.5558 -0.3580 -1.6707
H -2.5571 0.0502 -1.8563
O -1.3275 1.3310 1.5666
Br -2.5360 2.4732 -0.6198
H 2.7221 -1.4488 0.3775
H 3.0623 -0.4838 1.9178
O -1.0695 -1.1823 -2.4103
H 0.7125 -1.1406 -0.8560
C 1.2159 -0.0878 0.9650
C -1.4568 1.1776 0.3977
C 2.3996 -0.7062 1.0950
H 0.8938 0.6437 1.6907

Structure: C=C/C=C(/C=O)C(=O)Br

20
C8H8O4
H -4.0959 2.0964 -1.7389
C 0.0241 0.2001 -0.9032
O 2.1936 -0.7402 -1.0233
C -1.0251 0.6048 -1.6524
H 3.0914 -0.8211 3.5512
O 1.7022 -0.2921 2.1903
H -3.1002 1.3777 -3.1202
H 2.8148 -2.0387 2.2711
C -3.1945 1.6001 -2.0653
O 0.4366 -1.8756 1.1994
H 1.6230 -1.8395 3.5717
C -2.2247 1.2729 -1.1998
C 0.7900 -0.7334 1.3404
C 2.3487 -1.3268 2.9468
C 0.1189 0.3983 0.5684
H -0.9753 0.3895 -2.7170
O -0.3760 1.3289 1.1621
C 1.1548 -0.4564 -1.5778
H -2.3143 1.5081 -0.1499
H 1.0078 -0.6533 -2.6537

Structure: C=C/C=C(/C=O)C(=O)C(=O)OC

20
C8H8O4
C -0.0059 1.0787 0.6149
H -1.1139 -3.4753 0.2814
C 0.5579 -0.1930 -1.4151
H 1.9565 1.8748 -2.0939
C 0.6635 1.0102 -0.5635
C 0.0120 2.1580 1.5759
H 0.0030 -4.4682 -0.6987
H 0.6212 3.0236 1.3716
C 1.5543 2.0769 -1.0934
O 1.1794 -0.3319 -2.4479
O 0.2135 -2.4829 -0.9725
O -1.5816 -1.1363 -0.7997
H -1.3322 1.1930 2.8924
O 1.8355 3.0968 -0.5011
C -0.6440 -3.6001 -0.6903
C -0.7231 2.0658 2.6950
C -0.4076 -1.3102 -1.0073
H -0.6457 0.2434 0.8771
H -0.7312 2.8570 3.4296
H -1.4116 -3.6801 -1.4545

Structure: C=C/C=C(\C=O)C(=O)C(=O)OC

21
C9H10O2
H 1.7204 0.0321 3.1460
H 0.1018 -1.4525 0.9926
O 1.2871 1.6014 1.2694
C 1.5021 -0.8842 2.6198
H -2.6573 -0.7531 -3.8443
O -1.8425 2.8018 -0.8788
H 2.4911 -2.1796 1.1173
C -0.8241 0.0368 -1.0744
H -0.3618 -0.9418 -0.9933
H -2.2313 1.1362 -2.3204
C 2.2774 -1.1563 1.3832
C -0.4518 0.9801 -0.1769
H 1.1755 -1.7205 3.2173
C -1.9776 -0.8451 -3.0106
H 3.0108 -0.4213 1.0889
C -0.9573 2.3784 -0.1660
C -1.7445 0.1841 -2.1822
H -1.4896 -1.8007 -2.8673
C 0.8295 -0.7102 1.2778
H -0.4646 3.0261 0.5708
C 0.6066 0.6884 0.8311

Structure: C=C/C=C(\C=O)C(=O)C1CC1

18
C8H8O2
H 0.7359 2.8835 -0.4346
O 1.2621 1.8893 -2.1035
H -0.2693 -2.8837 -1.8045
C 0.7830 1.9381 -0.9903
C -0.9023 0.1442 3.3020
H -0.9527 -0.6399 4.0425
C 0.1351 -2.1621 -2.5030
C 0.0768 -0.4659 -0.7800
H -1.3518 1.1011 3.5285
H 0.3446 -2.5024 -3.5059
H 0.1646 -0.9925 1.8894
C 0.3674 -0.8940 -2.1320
O -0.5315 2.2029 1.4429
H 0.7751 -0.1728 -2.8222
H -0.3525 -1.2338 -0.1444
C -0.2975 -0.0455 2.1285
C -0.2242 1.0633 1.1359
C 0.2373 0.7700 -0.2493

Structure: C=C/C=C(\C=O)C(=O)C=C

19
C7H9NO2
H -0.0802 2.0404 2.7207
H -1.5547 2.3145 0.2052
C -0.7049 1.9749 0.7958
N -0.8031 2.4624 2.1522
H -0.9284 -0.0713 -2.8301
C 1.2771 -1.8194 -0.0417
H 2.7345 -3.3251 0.2358
C -0.4270 -0.0999 -0.7214
H 0.1780 2.3992 0.3083
H 0.5069 -1.4387 -2.0146
H 2.1372 -3.0884 -1.4972
O -0.6329 -0.2642 1.6259
C 2.0962 -2.7964 -0.4559
C 0.4264 -1.1179 -0.9787
C -1.1695 0.4351 -1.8778
O -1.9938 1.3215 -1.8432
H -1.6765 2.1550 2.5590
C -0.6112 0.4654 0.6561
H 1.2257 -1.5469 1.0016

Structure: C=C/C=C(/C=O)C(=O)CN